**Reaction thermochemistry (calculated, gas phase, 298.15 K, from a machine-learned potential, ±0.7 kcal/mol)**

{"reaction": "C#Cc1cc(C)cc(N)n1 + O[N+](=O)[O-] (nitric acid) ⇌ C#Cc1cc(C)c([N+](=O)[O-])c(N)n1 + O (water)", "type": "nitration of the aromatic ring with nitric acid", "heat_of_reaction_kcal_per_mol": -28.4, "gibbs_energy_of_reaction_kcal_per_mol": -26.0}
{"reaction": "C#Cc1cc(C)cc(N)n1 + O[N+](=O)[O-] (nitric acid) ⇌ C#Cc1nc(N)cc(C)c1[N+](=O)[O-] + O (water)", "type": "nitration of the aromatic ring with nitric acid", "heat_of_reaction_kcal_per_mol": -24.3, "gibbs_energy_of_reaction_kcal_per_mol": -22.9}
{"reaction": "C#Cc1cc(C)cc(N)n1 + [H][H] (hydrogen) ⇌ C=Cc1cc(C)cc(N)n1", "type": "hydrogenation of the C#C bond to C=C", "heat_of_reaction_kcal_per_mol": -43.9, "gibbs_energy_of_reaction_kcal_per_mol": -35.0}
{"reaction": "C#Cc1cc(C)cc(N)n1 + ClCl (chlorine) ⇌ C#Cc1cc(C)c(Cl)c(N)n1 + Cl (hydrogen chloride)", "type": "chlorination of the aromatic ring", "heat_of_reaction_kcal_per_mol": -30.4, "gibbs_energy_of_reaction_kcal_per_mol": -29.3}
{"reaction": "C#Cc1cc(C)cc(N)n1 + ClCl (chlorine) ⇌ C#Cc1cc(CCl)cc(N)n1 + Cl (hydrogen chloride)", "type": "chlorination of a saturated carbon", "heat_of_reaction_kcal_per_mol": -26.0, "gibbs_energy_of_reaction_kcal_per_mol": -25.0}
{"reaction": "C#Cc1cc(C)cc(N)n1 + ClCl (chlorine) ⇌ C#Cc1nc(N)cc(C)c1Cl + Cl (hydrogen chloride)", "type": "chlorination of the aromatic ring", "heat_of_reaction_kcal_per_mol": -28.0, "gibbs_energy_of_reaction_kcal_per_mol": -26.9}
{"reaction": "COCC1=CC1C(C)C + Cl (hydrogen chloride) ⇌ COCC1(Cl)CC1C(C)C", "type": "addition of hydrogen chloride to the C=C bond", "heat_of_reaction_kcal_per_mol": -39.4, "gibbs_energy_of_reaction_kcal_per_mol": -28.0}
{"reaction": "COCC1=CC1C(C)C + C (methane) ⇌ CC1=CC1C(C)C + COC (dimethyl ether)", "type": "exchange of groups with methane", "heat_of_reaction_kcal_per_mol": 3.2, "gibbs_energy_of_reaction_kcal_per_mol": 1.2}
{"reaction": "COCC1=CC1C(C)C + [H][H] (hydrogen) ⇌ COCC1CC1C(C)C", "type": "hydrogenation of the C=C bond", "heat_of_reaction_kcal_per_mol": -53.8, "gibbs_energy_of_reaction_kcal_per_mol": -44.7}
{"reaction": "COCC1=CC1C(C)C + ClCl (chlorine) ⇌ COCC1=CC1C(C)(C)Cl + Cl (hydrogen chloride)", "type": "chlorination of a saturated carbon", "heat_of_reaction_kcal_per_mol": -34.8, "gibbs_energy_of_reaction_kcal_per_mol": -33.9}
{"reaction": "COCC1=CC1C(C)C + ClCl (chlorine) ⇌ COCC1=CC1(Cl)C(C)C + Cl (hydrogen chloride)", "type": "chlorination of a saturated carbon", "heat_of_reaction_kcal_per_mol": -35.8, "gibbs_energy_of_reaction_kcal_per_mol": -35.2}
{"reaction": "COCC1=CC1C(C)C + O (water) ⇌ COCC1(O)CC1C(C)C", "type": "addition of water to the C=C bond", "heat_of_reaction_kcal_per_mol": -36.6, "gibbs_energy_of_reaction_kcal_per_mol": -24.7}
{"reaction": "COCC1=CC1C(C)C + BrBr (bromine) ⇌ COCC1(Br)C(Br)C1C(C)C", "type": "addition of bromine to the C=C bond", "heat_of_reaction_kcal_per_mol": -49.8, "gibbs_energy_of_reaction_kcal_per_mol": -37.5}
{"reaction": "COCC1=CC1C(C)C + Cl (hydrogen chloride) ⇌ COCC1C(Cl)C1C(C)C", "type": "addition of hydrogen chloride to the C=C bond", "heat_of_reaction_kcal_per_mol": -37.9, "gibbs_energy_of_reaction_kcal_per_mol": -26.8}
{"reaction": "O=C(NC1CCC2CCCCCC2CNC1)C1CNC1 + O (water) ⇌ NC1CCC2CCCCCC2CNC1 + O=C(O)C1CNC1", "type": "hydrolysis of the C(=O)-N bond", "heat_of_reaction_kcal_per_mol": 7.2, "gibbs_energy_of_reaction_kcal_per_mol": 6.4}
{"reaction": "O=C(NC1CCC2CCCCCC2CNC1)C1CNC1 + ClCl (chlorine) ⇌ O=C(NC1CCC2CCCCCC2CNC1)C1(Cl)CNC1 + Cl (hydrogen chloride)", "type": "chlorination of a saturated carbon", "heat_of_reaction_kcal_per_mol": -32.1, "gibbs_energy_of_reaction_kcal_per_mol": -30.8}
{"reaction": "O=C(NC1CCC2CCCCCC2CNC1)C1CNC1 + ClCl (chlorine) ⇌ O=C(NC1CNCC2CCCCCC2CC1Cl)C1CNC1 + Cl (hydrogen chloride)", "type": "chlorination of a saturated carbon", "heat_of_reaction_kcal_per_mol": -27.8, "gibbs_energy_of_reaction_kcal_per_mol": -26.8}
{"reaction": "O=C(NC1CCC2CCCCCC2CNC1)C1CNC1 + C (methane) ⇌ CC1CNC1 + O=CNC1CCC2CCCCCC2CNC1", "type": "exchange of groups with methane", "heat_of_reaction_kcal_per_mol": 9.5, "gibbs_energy_of_reaction_kcal_per_mol": 6.8}